Isomers, calculated (isolated molecules, 298.15 K)

C19H20N2O2S (±0.015 eV):

isomer	ΔH relative to the lowest isomer listed (eV)
CCO[C@H]1CC[C@H](O[C@H]2S[C@H]2C#Cc2ccccc2)c2cn[nH]c21	0.117
CCO[C@H]1CC[C@H](O[C@H]2S[C@@H]2C#Cc2ccccc2)c2cn[nH]c21	0.075
CCO[C@H]1CC[C@H](O[C@@H]2S[C@H]2C#Cc2ccccc2)c2cn[nH]c21	0.051
CCO[C@H]1CC[C@@H](O[C@H]2S[C@@H]2C#Cc2ccccc2)c2cn[nH]c21	0.000

CClN3O (±0.013 eV):

isomer	ΔH relative to the lowest isomer listed (eV)
Clc1nnon1	0.464
Clc1nnno1	0.000

C16H16OS (±0.012 eV):

isomer	ΔH relative to the lowest isomer listed (eV)
COc1ccc([C@H]2C[C@H]2/C=C\c2cccs2)cc1	0.055
COc1ccc([C@H]2C[C@@H]2/C=C\c2cccs2)cc1	0.027
COc1ccc([C@H]2C[C@@H]2/C=C/c2cccs2)cc1	0.009
COc1ccc([C@H]2C[C@H]2/C=C/c2cccs2)cc1	0.000

C15H27N (±0.011 eV):

isomer	ΔH relative to the lowest isomer listed (eV)
C1CCC(C[C@H]2CN[C@@H]3CCCC[C@@H]23)CC1	0.335
C1CCC(C[C@H]2CN[C@@H]3CCCC[C@H]23)CC1	0.025
C1CCC(C[C@H]2CN[C@H]3CCCC[C@H]23)CC1	0.014
C1CCC(C[C@H]2CN[C@H]3CCCC[C@@H]23)CC1	0.000

C6H8N2O (±0.008 eV):

isomer	ΔH relative to the lowest isomer listed (eV)
C=C/N=C\C=C/C(N)=O	0.301
C=C/N=C\C=C\C(N)=O	0.156
C=C/N=C/C=C\C(N)=O	0.043
C=C/N=C/C=C/C(N)=O	0.000

C5H10O3 (±0.008 eV):

isomer	ΔH relative to the lowest isomer listed (eV)
OCC/C=C\OCO	0.010
OCC/C=C/OCO	0.000

C8H12N4S (±0.02 eV):

isomer	ΔH relative to the lowest isomer listed (eV)
CCN[C@H]1SCCc2nncnc21	0.668
c1nsc(/N=N/C2CCCCC2)n1	0.515
CC(C)N(C)c1sc(C#N)nc1N	0.012
C(=N\c1ncns1)/[C@H]1CCCCN1	0.000

C11H16BrN3O4S (±0.013 eV):

isomer	ΔH relative to the lowest isomer listed (eV)
CC(=O)NS(=O)(=O)c1nocc1N(C)[C@H]1CC[C@@H](Br)C1	0.083
CC(=O)NS(=O)(=O)c1nocc1N(C)[C@H]1CC[C@H](Br)C1	0.000